Calculated effects of one substituent (isolated molecules, 298.15 K, from a machine-learned potential, ±0.02 eV)

Bond dissociation enthalpy:

substituent	molecule	product	bond dissociation enthalpy (eV)
amino	Nc1ncccc1C=O	Nc1n[c]ccc1C=O + [H]	4.636
H	O=Cc1cccnc1	O=Cc1cc[c]nc1 + [H]	4.668
bromo	O=Cc1cccnc1Br	O=Cc1cc[c]nc1Br + [H]	4.706
fluoro	O=Cc1cccnc1F	O=Cc1cc[c]nc1F + [H]	4.726
nitro	O=Cc1cccnc1[N+](=O)[O-]	O=Cc1cc[c]nc1[N+](=O)[O-] + [H]	4.750

substituent	molecule	product	bond dissociation enthalpy (eV)
methyl	CC(CN)NC(=O)c1ccccc1	CC(CN)NC(=O)c1cc[c]cc1 + [H]	4.889
H	NCCNC(=O)c1ccccc1	NCCNC(=O)c1cc[c]cc1 + [H]	4.890
ethynyl	C#CC(CN)NC(=O)c1ccccc1	C#CC(CN)NC(=O)c1cc[c]cc1 + [H]	4.891
amino	NCC(N)NC(=O)c1ccccc1	NCC(N)NC(=O)c1cc[c]cc1 + [H]	4.892
cyano	N#CC(CN)NC(=O)c1ccccc1	N#CC(CN)NC(=O)c1cc[c]cc1 + [H]	4.897

Diels-Alder reaction with ethylene with C=C:

substituent	molecule	product	reaction enthalpy (eV)
4-pyridyl	C1=CC=CC(c2ccncc2)C=C1	C1=CC2CCC1C=CC2c1ccncc1	-1.439
4-methylphenyl	Cc1ccc(C2C=CC=CC=C2)cc1	Cc1ccc(C2C=CC3C=CC2CC3)cc1	-1.428
cyanomethyl	N#CCC1C=CC=CC=C1	N#CCC1C=CC2C=CC1CC2	-1.271
2-oxopropyl	CC(=O)CC1C=CC=CC=C1	CC(=O)CC1C=CC2C=CC1CC2	-1.267
silyl	[SiH3]C1C=CC=CC=C1	[SiH3]C1C=CC2C=CC1CC2	-1.250